Bond dissociation enthalpies (calculated, gas phase, 298.15 K, machine-learned potential, ±2 kJ/mol)

O=[N+]([O-])c1ccnc(Br)c1

bond	radicals formed	bond dissociation enthalpy (kJ/mol)
C-H	O=[N+]([O-])c1[c]c(Br)ncc1 + [H]	490.4
C-H	O=[N+]([O-])c1[c]cnc(Br)c1 + [H]	490.1
C-H	O=[N+]([O-])c1c[c]nc(Br)c1 + [H]	457.6
C-Br	O=[N+]([O-])c1c[c]ncc1 + [Br]	322.7
C-N	O=[N+][O-] + Brc1c[c]ccn1	290.2

O=[N+]([O-])c1ccnc(C(F)(F)F)c1

bond	radicals formed	bond dissociation enthalpy (kJ/mol)
C-H	O=[N+]([O-])c1[c]c(C(F)(F)F)ncc1 + [H]	491.6
C-H	O=[N+]([O-])c1[c]cnc(C(F)(F)F)c1 + [H]	489.3
C-F	O=[N+]([O-])c1ccnc([C](F)F)c1 + [F]	489.1
C-H	O=[N+]([O-])c1c[c]nc(C(F)(F)F)c1 + [H]	454.2
C-C	O=[N+]([O-])c1c[c]ncc1 + F[C](F)F	429.5
C-N	O=[N+][O-] + FC(F)(F)c1c[c]ccn1	286.6